**Computed proton affinities (isolated molecules, 298.15 K, ±0.5 kcal/mol)**

C=CCCCCC#N:

| ion formed | atom | proton affinity (kcal/mol) |
| --- | --- | --- |
| C=CCCCCC#[NH+] | N | 192.7 |

C=CCCCCCO:

| ion formed | atom | proton affinity (kcal/mol) |
| --- | --- | --- |
| C=CCCCCC[OH2+] | O | 198.2 |

C=CCCCCO:

| ion formed | atom | proton affinity (kcal/mol) |
| --- | --- | --- |
| C=CCCCC[OH2+] | O | 198.4 |